Bond lengths and angles of COC/C(O)=C/Cc1ccccc1 (computed, isolated molecules, atoms numbered as in the SMILES, hydrogens last):

| bond | length (Å) |
| --- | --- |
| C1-O2 | 1.418 |
| O2-C3 | 1.418 |
| C3-C4 | 1.499 |
| C4-O5 | 1.368 |
| C4=C6 | 1.333 |
| C6-C7 | 1.501 |
| C7-C8 | 1.511 |
| C8:C9 | 1.392 |
| C9:C10 | 1.393 |
| C10:C11 | 1.389 |
| C11:C12 | 1.393 |
| C12:C13 | 1.388 |
| C13:C8 | 1.397 |
| C1-H14 | 1.093 |
| C1-H15 | 1.093 |
| C1-H16 | 1.085 |
| C3-H17 | 1.093 |
| C3-H18 | 1.090 |
| O5-H19 | 0.964 |
| C6-H20 | 1.082 |
| C7-H21 | 1.089 |
| C7-H22 | 1.091 |
| C9-H23 | 1.083 |
| C10-H24 | 1.081 |
| C11-H25 | 1.081 |
| C12-H26 | 1.081 |
| C13-H27 | 1.083 |

| angle | value (degrees) |
| --- | --- |
| C1-O2-C3 | 111.9 |
| O2-C3-C4 | 110.7 |
| C3-C4-O5 | 113.8 |
| C3-C4-C6 | 124.7 |
| O5-C4-C6 | 121.4 |
| C4-C6-C7 | 124.1 |
| C6-C7-C8 | 111.0 |
| C7-C8-C9 | 121.5 |
| C7-C8-C13 | 119.7 |
| C9-C8-C13 | 118.7 |
| C8-C9-C10 | 120.7 |
| C9-C10-C11 | 120.1 |
| C10-C11-C12 | 119.6 |
| C11-C12-C13 | 120.1 |